Electron affinities of radicals (calculated, isolated molecules, 298.15 K, ±2 kJ/mol):

radical: anion, electron affinity (kJ/mol)
- CSCNC(=O)[CH]CO: CSCNC(=O)[CH-]CO, 198
- CSC[N]C(=O)CCO: CSC[N-]C(=O)CCO, 322